# Calculated binding of pairs of molecules (gas phase, best geometry found, against the relaxed molecules far apart, from a machine-learned potential, ±0.4 kJ/mol)

pair: interaction energy (kJ/mol) | closest contact
- CC(N)=O with N#N: -6.9 | H···N 2.48 Å
- C#CC[P@@H]CCl with N: -12.1 | H···H 2.65 Å
- ClC1CC1 with C=O: -13.1 | H···O 2.57 Å
- [SiH3]OCCCl with FC(F)F: -15.9 | O···H 2.47 Å
- C=C(O)CCO with CS: -16.1 | H···S 2.43 Å
- C=CC(=O)C=O with CBr: -18.4 | O···H 2.32 Å
- N#CC(=O)C=O with ClC(Cl)Cl: -19.5 | O···H 2.52 Å
- C/C=C/OCF with C1CCOC1: -20.4 | H···O 2.46 Å
- CN(C=O)CBr with Clc1ccccc1: -22.8 | H···H 2.74 Å
- O=c1cccc[nH]1 with O=C=O: -23.1 | H···O 2.14 Å
- C[C@@](N)(Br)C#N with C1CO1: -37.6 | H···O 1.97 Å
- C[C@@H](O)[N+](=O)[O-] with N: -42.3 | H···N 1.83 Å